**Vibrations (computed, gas phase, harmonic)**

C#C[C@@H]1CC[C@@H]1c1ccc(C#N)cc1, C13H11N:

Frequencies (harmonic, cm-1): 31, 51, 98, 105, 135, 185, 190, 238, 285, 356, 406, 417, 464, 491, 548, 553, 571, 645, 649, 654, 659, 721, 752, 788, 817, 848, 854, 908, 926, 950, 974, 989, 1003, 1038, 1044, 1085, 1109, 1131, 1197, 1199, 1221, 1236, 1245, 1252, 1272, 1275, 1313, 1337, 1352, 1372, 1437, 1487, 1505, 1550, 1608, 1661, 2170, 2280, 3045, 3070, 3078, 3090, 3130, 3149, 3184, 3188, 3208, 3209, 3462
Zero-point energy: 523.1 kJ/mol
Entropy at 298.15 K (vibrations below 60 cm^-1 counted as 60): 459.5 J/(mol K)
Rotational constants (GHz): 1.704, 0.379, 0.345

NC1=CCCS1(=O)=O, C4H7NO2S:

Frequencies (harmonic, cm-1): 101, 195, 241, 257, 310, 330, 394, 489, 560, 569, 628, 643, 673, 755, 812, 884, 926, 1002, 1042, 1123, 1146, 1160, 1207, 1280, 1298, 1336, 1366, 1373, 1461, 1502, 1650, 1721, 3052, 3091, 3102, 3165, 3193, 3551, 3660
Zero-point energy: 306.5 kJ/mol
Entropy at 298.15 K (vibrations below 60 cm^-1 counted as 60): 358.1 J/(mol K)
Rotational constants (GHz): 2.319, 2.142, 1.448

N[C@@H](Br)C(=O)NC[SiH3], C3H9BrN2OSi:

Frequencies (harmonic, cm-1): 24, 42, 70, 131, 157, 224, 250, 264, 334, 411, 450, 489, 509, 519, 617, 691, 739, 754, 772, 836, 936, 957, 960, 966, 1063, 1102, 1199, 1242, 1270, 1289, 1312, 1443, 1452, 1568, 1632, 1761, 2248, 2256, 2280, 3063, 3125, 3149, 3536, 3622, 3657
Zero-point energy: 331.2 kJ/mol
Entropy at 298.15 K (vibrations below 60 cm^-1 counted as 60): 433.6 J/(mol K)
Rotational constants (GHz): 1.628, 0.686, 0.531